Heats of reaction, calculated (gas phase, 298.15 K, ±0.04 eV)

reaction,type,heat of reaction (eV)
CC(=O)Oc1nc(C(C)(C)C)cs1 + O[N+](=O)[O-] (nitric acid) = CC(=O)Oc1nc(C(C)(C)C)c([N+](=O)[O-])s1 + O (water),nitration of the aromatic ring with nitric acid,-0.866
CC(=O)Oc1nc(C(C)(C)C)cs1 + ClCl (chlorine) = CC(=O)Oc1nc(C(C)(C)CCl)cs1 + Cl (hydrogen chloride),chlorination of a saturated carbon,-1.258